# Calculated deprotonation enthalpies (gas phase, 298.15 K, ±0.02 eV)

## Cc1ccc(-c2ncccc2CC(=O)O)cc1

| ion formed | atom | deprotonation enthalpy (eV) |
| --- | --- | --- |
| Cc1ccc(-c2ncccc2CC(=O)[O-])cc1 | O | 14.517 |
| Cc1ccc(-c2ncccc2[CH-]C(=O)O)cc1 | C | 14.950 |

## CCCC=NCO

| ion formed | atom | deprotonation enthalpy (eV) |
| --- | --- | --- |
| CCCC=NC[O-] | O | 15.871 |

## CCCC(=O)Nc1cccc(C(C)C)c1

| ion formed | atom | deprotonation enthalpy (eV) |
| --- | --- | --- |
| CCCC(=O)[N-]c1cccc(C(C)C)c1 | N | 15.069 |
| CC[CH-]C(=O)Nc1cccc(C(C)C)c1 | C | 15.904 |

## CC(=O)Nc1csc(N(C)C)n1

| ion formed | atom | deprotonation enthalpy (eV) |
| --- | --- | --- |
| CC(=O)[N-]c1csc(N(C)C)n1 | N | 15.220 |
| [CH2-]C(=O)Nc1csc(N(C)C)n1 | C | 16.049 |